## Conformers of CO/C(CC(F)(F)F)=N/C[SiH3] (computed, isolated molecules, atoms numbered as in the SMILES, hydrogens last, from a machine-learned potential, ±0.4 kJ/mol)

conformer	shape	relative energy (kJ/mol)
1	C1-O2-C3-C4 -179°; O2-C3-C4-C5 88°; C3-C4-C5-F6 62°; C3-N9-C10-Si11 -95°	0.00
2	C1-O2-C3-C4 178°; O2-C3-C4-C5 -92°; C3-C4-C5-F6 -63°; C3-N9-C10-Si11 -120°	0.39